Computed bonds broken and formed (isolated molecules, 298.15 K, bond dissociation enthalpies in kJ/mol, from a machine-learned potential, ±2 kJ/mol)

C#Cc1cncnc1 + chlorine, ClCl → C#Cc1cnc(Cl)nc1 + hydrogen chloride, Cl: ΔH -123 kJ/mol
  broken: C-H in C#Cc1cncnc1 458, Cl-Cl in chlorine, ClCl 242
  formed: C-Cl in C#Cc1cnc(Cl)nc1 392, H-Cl in hydrogen chloride, Cl 431

C#Cc1ncc(N)cn1 + chloromethane, CCl → C#Cc1ncc(C)cn1 + NCl: ΔH 94 kJ/mol
  broken: C-N in C#Cc1ncc(N)cn1 443, C-Cl in chloromethane, CCl 350
  formed: C-C in C#Cc1ncc(C)cn1 443, N-Cl in NCl 256

C=Cc1cncnc1 + water, O → C=C(O)c1cncnc1 + hydrogen, [H][H]: ΔH 62 kJ/mol
  broken: C-H in C=Cc1cncnc1 433, O-H in water, O 496
  formed: C-O in C=C(O)c1cncnc1 432, H-H in hydrogen, [H][H] 435